Relaxed molecules, calculated positions (Å). Atoms in the order of the SMILES, hydrogens last

FC(F)(F)C/N=C/C1CC1

Angles: F1–C2–F3 108°, F1–C2–F4 107°, F1–C2–C5 113°, F3–C2–F4 107°, F3–C2–C5 112°, F4–C2–C5 110°, C2–C5–N6 110°, C5–N6–C7 116°, N6–C7–C8 122°, C7–C8–C9 118°, C7–C8–C10 118°, C9–C8–C10 59°, C8–C9–C10 60°, C8–C10–C9 60°

{"atoms": ["F", "C", "F", "F", "C", "N", "C", "C", "C", "C", "H", "H", "H", "H", "H", "H", "H", "H"],
 "positions": [[-3.306, -1.463, 0.817], [-2.85, -0.25, 1.119], [-3.016, 0.525, 0.043], [-3.631, 0.243, 2.091], [-1.41, -0.269, 1.577], [-0.561, -0.792, 0.535], [0.35, -0.018, 0.106], [1.279, -0.415, -0.954], [2.688, 0.13, -0.899], [1.736, 0.653, -1.922], [-1.158, 0.753, 1.88], [-1.367, -0.919, 2.449], [0.484, 0.994, 0.512], [1.137, -1.414, -1.337], [2.935, 0.771, -0.065], [3.479, -0.529, -1.22], [1.869, 0.353, -2.949], [1.339, 1.647, -1.782]]}

OCC/C=C/C=C/C=C/c1ccccc1

Angles: O1–C2–C3 112°, C2–C3–C4 111°, C3–C4–C5 124°, C4–C5–C6 124°, C5–C6–C7 123°, C6–C7–C8 124°, C7–C8–C9 123°, C8–C9–C10 127°, C9–C10–C11 119°, C9–C10–C15 123°, C11–C10–C15 118°, C10–C11–C12 121°, C11–C12–C13 120°, C12–C13–C14 120°, C13–C14–C15 120°, C10–C15–C14 121°

{"atoms": ["O", "C", "C", "C", "C", "C", "C", "C", "C", "C", "C", "C", "C", "C", "C", "H", "H", "H", "H", "H", "H", "H", "H", "H", "H", "H", "H", "H", "H", "H", "H"],
 "positions": [[5.402, -1.602, -0.787], [5.944, -0.319, -1.034], [5.241, 0.764, -0.219], [3.803, 0.878, -0.608], [2.779, 0.443, 0.146], [1.391, 0.509, -0.256], [0.372, 0.078, 0.515], [-1.015, 0.144, 0.126], [-2.019, -0.279, 0.919], [-3.448, -0.249, 0.615], [-4.346, -0.758, 1.558], [-5.717, -0.753, 1.322], [-6.214, -0.236, 0.133], [-5.332, 0.275, -0.816], [-3.966, 0.269, -0.579], [4.449, -1.537, -0.893], [6.994, -0.377, -0.756], [5.89, -0.074, -2.1], [5.756, 1.713, -0.385], [5.324, 0.515, 0.84], [3.588, 1.298, -1.586], [2.989, 0.02, 1.123], [1.175, 0.934, -1.231], [0.593, -0.342, 1.492], [-1.227, 0.557, -0.853], [-1.758, -0.687, 1.89], [-3.962, -1.161, 2.486], [-6.392, -1.152, 2.066], [-7.279, -0.23, -0.056], [-5.712, 0.683, -1.743], [-3.299, 0.675, -1.328]]}

C=CCC[SiH2]c1ccc(Cl)cc1

Angles: C1–C2–C3 125°, C2–C3–C4 112°, C3–C4–Si5 114°, C4–Si5–C6 110°, Si5–C6–C7 121°, Si5–C6–C12 121°, C7–C6–C12 118°, C6–C7–C8 122°, C7–C8–C9 119°, C8–C9–Cl10 119°, C8–C9–C11 121°, Cl10–C9–C11 119°, C9–C11–C12 119°, C6–C12–C11 122°

{"atoms": ["C", "C", "C", "C", "Si", "C", "C", "C", "C", "Cl", "C", "C", "H", "H", "H", "H", "H", "H", "H", "H", "H", "H", "H", "H", "H"],
 "positions": [[0.654, -1.709, -2.327], [0.628, -2.429, -1.207], [1.176, -1.973, 0.112], [0.131, -2.038, 1.236], [-1.356, -0.922, 0.98], [-0.793, 0.808, 0.563], [-0.816, 1.282, -0.753], [-0.344, 2.549, -1.078], [0.162, 3.357, -0.07], [0.76, 4.934, -0.461], [0.197, 2.924, 1.25], [-0.281, 1.655, 1.553], [1.095, -0.72, -2.346], [0.244, -2.089, -3.252], [0.174, -3.415, -1.224], [1.553, -0.954, 0.009], [2.028, -2.602, 0.381], [0.598, -1.757, 2.184], [-0.219, -3.066, 1.362], [-2.138, -0.888, 2.236], [-2.219, -1.409, -0.114], [-1.208, 0.654, -1.542], [-0.364, 2.909, -2.097], [0.589, 3.572, 2.019], [-0.254, 1.327, 2.585]]}

CN(C)C(=O)CCC(N)=O

Angles: C1–N2–C3 116°, C1–N2–C4 119°, C3–N2–C4 124°, N2–C4–O5 122°, N2–C4–C6 117°, O5–C4–C6 121°, C4–C6–C7 113°, C6–C7–C8 112°, C7–C8–N9 115°, C7–C8–O10 122°, N9–C8–O10 123°

{"atoms": ["C", "N", "C", "C", "O", "C", "C", "C", "N", "O", "H", "H", "H", "H", "H", "H", "H", "H", "H", "H", "H", "H"],
 "positions": [[-2.201, -1.626, -0.559], [-0.968, -1.297, 0.129], [-0.148, -2.425, 0.517], [-0.578, -0.002, 0.215], [-1.288, 0.915, -0.191], [0.77, 0.274, 0.866], [1.155, 1.751, 0.823], [1.683, 2.156, -0.543], [0.737, 2.547, -1.432], [2.873, 2.126, -0.802], [-1.988, -2.151, -1.492], [-2.813, -2.271, 0.072], [-2.736, -0.709, -0.774], [0.597, -2.14, 1.25], [-0.788, -3.186, 0.965], [0.354, -2.869, -0.345], [1.546, -0.325, 0.386], [0.718, -0.058, 1.905], [1.967, 1.924, 1.524], [0.299, 2.36, 1.103], [1.033, 2.692, -2.38], [-0.224, 2.311, -1.238]]}

FC(F)(F)c1ccc([C@@H]2C[C@H]2[C@H]2CO2)cc1

Angles: F1–C2–F3 107°, F1–C2–F4 107°, F1–C2–C5 112°, F3–C2–F4 107°, F3–C2–C5 112°, F4–C2–C5 112°, C2–C5–C6 121°, C2–C5–C16 119°, C6–C5–C16 120°, C5–C6–C7 120°, C6–C7–C8 121°, C7–C8–C9 121°, C7–C8–C15 119°, C9–C8–C15 120°, C8–C9–C10 120°, C8–C9–C11 120°, C10–C9–C11 60°, C9–C10–C11 60°, C9–C11–C10 60°, C9–C11–C12 119°, C10–C11–C12 120°, C11–C12–C13 122°, C11–C12–O14 116°, C13–C12–O14 59°, C12–C13–O14 59°, C12–O14–C13 61°, C8–C15–C16 121°, C5–C16–C15 120°

{"atoms": ["F", "C", "F", "F", "C", "C", "C", "C", "C", "C", "C", "C", "C", "O", "C", "C", "H", "H", "H", "H", "H", "H", "H", "H", "H", "H", "H"],
 "positions": [[3.566, -1.555, 3.623], [3.401, -0.333, 3.109], [3.303, 0.516, 4.143], [4.531, -0.017, 2.463], [2.205, -0.25, 2.21], [1.239, -1.245, 2.218], [0.127, -1.13, 1.39], [-0.031, -0.028, 0.555], [-1.23, 0.103, -0.32], [-1.664, -1.04, -1.196], [-1.07, 0.193, -1.813], [-1.94, 1.126, -2.581], [-2.898, 0.642, -3.573], [-3.334, 1.07, -2.278], [0.95, 0.967, 0.562], [2.064, 0.861, 1.383], [1.355, -2.107, 2.859], [-0.624, -1.908, 1.388], [-2.039, 0.698, 0.086], [-2.727, -1.189, -1.315], [-1.057, -1.933, -1.191], [-0.057, 0.109, -2.186], [-1.563, 2.137, -2.695], [-2.97, -0.425, -3.742], [-3.201, 1.282, -4.39], [0.841, 1.825, -0.087], [2.823, 1.629, 1.376]]}

COC/C(O)=C\C(=O)C[SiH3]

Angles: C1–O2–C3 112°, O2–C3–C4 107°, C3–C4–O5 115°, C3–C4–C6 125°, O5–C4–C6 120°, C4–C6–C7 122°, C6–C7–O8 123°, C6–C7–C9 116°, O8–C7–C9 121°, C7–C9–Si10 111°

{"atoms": ["C", "O", "C", "C", "O", "C", "C", "O", "C", "Si", "H", "H", "H", "H", "H", "H", "H", "H", "H", "H", "H", "H"],
 "positions": [[0.3, -1.075, -3.812], [0.923, -1.2, -2.551], [0.118, -0.685, -1.51], [0.888, -0.86, -0.225], [2.087, -1.439, -0.35], [0.453, -0.478, 0.993], [-0.839, 0.165, 1.194], [-1.621, 0.395, 0.278], [-1.163, 0.587, 2.602], [-0.383, 2.251, 3.007], [0.981, -1.486, -4.55], [0.101, -0.026, -4.041], [-0.642, -1.628, -3.834], [-0.837, -1.212, -1.452], [-0.11, 0.371, -1.67], [2.21, -1.63, -1.292], [1.1, -0.651, 1.841], [-2.243, 0.679, 2.699], [-0.794, -0.144, 3.324], [-0.782, 2.66, 4.367], [-0.832, 3.264, 2.036], [1.088, 2.142, 2.95]]}